Enthalpies of isomers of C12H13ClO (computed, isolated molecules, 298.15 K, from a machine-learned potential, ±1 kJ/mol)

{"isomer": "C=CC/C=C(\\O)Cc1ccc(Cl)cc1", "enthalpy_above_the_lowest_of_these_kj_per_mol": 0}
{"isomer": "C=CC/C=C(/O)Cc1ccc(Cl)cc1", "enthalpy_above_the_lowest_of_these_kj_per_mol": 8}